Reaction enthalpies from bond strengths, computed (isolated molecules, 298.15 K, bond dissociation enthalpies in kJ/mol, from a machine-learned potential, ±2 kJ/mol)

CC(C)(C)c1ccc(C2CC2)s1 + hydrogen sulfide, S → Sc1ccc(C2CC2)s1 + isobutane, CC(C)C; broken C-C in CC(C)(C)c1ccc(C2CC2)s1 437.6, S-H in hydrogen sulfide, S 380.5; formed C-S in Sc1ccc(C2CC2)s1 383.8, C-H in isobutane, CC(C)C 404.9; ΔH 818.1 - 788.7 = 29.4 kJ/mol

CC(C)c1cccc(Cl)n1 + hydrogen peroxide, OO → water, O + CC(C)c1cc(O)cc(Cl)n1; broken H-C in CC(C)c1cccc(Cl)n1 469.9, O-O in hydrogen peroxide, OO 209.5; formed H-O in water, O 496.4, C-O in CC(C)c1cc(O)cc(Cl)n1 472.1; ΔH 679.4 - 968.5 = -289.1 kJ/mol

N#CCC(O)CC#N + hydrogen, [H][H] → hydrogen cyanide, C#N + CC(O)CC#N; broken C-C in N#CCC(O)CC#N 505.3, H-H in hydrogen, [H][H] 435.4; formed C-H in hydrogen cyanide, C#N 528.3, C-H in CC(O)CC#N 431.8; ΔH 940.7 - 960.1 = -19.4 kJ/mol

CN(C)c1ncccc1CN + chlorine, ClCl → CN(C)c1nc(Cl)ccc1CN + hydrogen chloride, Cl; broken C-H in CN(C)c1ncccc1CN 448.2, Cl-Cl in chlorine, ClCl 242.0; formed C-Cl in CN(C)c1nc(Cl)ccc1CN 390.9, H-Cl in hydrogen chloride, Cl 431.1; ΔH 690.2 - 822.0 = -131.8 kJ/mol